# Calculated vibrations (gas phase, harmonic)

## C[P@](CCl)c1ccc(C/N=C/c2cccc(/C=N\O)c2)cc1, C17H18ClN2OP

Harmonic vibrations (cm^-1): 3, 15, 19, 24, 29, 50, 84, 92, 103, 147, 162, 173, 193, 207, 213, 239, 266, 280, 296, 315, 332, 372, 394, 402, 409, 412, 456, 474, 493, 508, 539, 626, 641, 645, 657, 669, 704, 716, 724, 729, 756, 788, 808, 818, 841, 851, 858, 905, 906, 914, 931, 936, 951, 962, 974, 985, 991, 1005, 1015, 1026, 1038, 1066, 1120, 1123, 1132, 1164, 1176, 1194, 1206, 1232, 1234, 1246, 1266, 1302, 1320, 1322, 1333, 1346, 1362, 1369, 1391, 1410, 1432, 1439, 1468, 1469, 1484, 1490, 1522, 1536, 1607, 1627, 1649, 1650, 1693, 1705, 2984, 3006, 3039, 3048, 3078, 3127, 3136, 3145, 3163, 3166, 3169, 3175, 3190, 3200, 3201, 3202, 3267, 3842
Zero-point energy: 827.2 kJ/mol
Entropy at 298.15 K (vibrations below 60 cm^-1 counted as 60): 648.4 J/(mol K)
Rotational constants (GHz): 0.428, 0.076, 0.073

## C[P@](CCl)c1nc2cnc(Br)cc2n1[C@H](Cc1nncs1)OCO, C13H14BrClN5O2PS

Harmonic vibrations (cm^-1): 20, 22, 26, 32, 41, 44, 54, 76, 88, 105, 112, 136, 156, 167, 181, 186, 196, 201, 215, 263, 276, 292, 311, 316, 365, 372, 426, 432, 442, 490, 531, 543, 580, 603, 617, 633, 647, 660, 670, 696, 712, 732, 746, 779, 780, 786, 814, 824, 833, 854, 866, 873, 914, 915, 942, 946, 953, 1012, 1042, 1065, 1068, 1099, 1110, 1134, 1149, 1159, 1188, 1242, 1243, 1249, 1277, 1284, 1286, 1312, 1316, 1330, 1345, 1366, 1394, 1415, 1428, 1439, 1441, 1453, 1455, 1463, 1468, 1472, 1481, 1492, 1495, 1524, 1610, 1642, 3030, 3051, 3060, 3064, 3078, 3138, 3139, 3149, 3152, 3159, 3194, 3234, 3248, 3722
Zero-point energy: 716.9 kJ/mol
Entropy at 298.15 K (vibrations below 60 cm^-1 counted as 60): 696.5 J/(mol K)
Rotational constants (GHz): 0.199, 0.099, 0.075

## C[P@](CCl)c1nnc(S(=O)(=O)NCOC2CC2)n1C(=O)O, C9H14ClN4O5PS

Harmonic vibrations (cm^-1): 10, 24, 28, 42, 59, 76, 79, 88, 102, 133, 144, 166, 172, 192, 202, 210, 228, 231, 269, 292, 314, 327, 352, 366, 409, 432, 443, 470, 477, 509, 536, 553, 608, 635, 647, 667, 697, 705, 716, 733, 754, 768, 781, 803, 816, 836, 853, 917, 928, 959, 988, 999, 1045, 1047, 1058, 1074, 1106, 1127, 1143, 1157, 1166, 1202, 1206, 1211, 1219, 1244, 1246, 1318, 1330, 1338, 1355, 1391, 1412, 1435, 1444, 1451, 1460, 1464, 1468, 1470, 1477, 1492, 1503, 1512, 1834, 3045, 3057, 3087, 3137, 3147, 3156, 3157, 3168, 3176, 3177, 3238, 3255, 3598, 3794
Zero-point energy: 672.0 kJ/mol
Entropy at 298.15 K (vibrations below 60 cm^-1 counted as 60): 652.5 J/(mol K)
Rotational constants (GHz): 0.377, 0.167, 0.133

## C[P@](CCl)n1nc2cncc(Cl)c2n1, C7H7Cl2N4P

Harmonic vibrations (cm^-1): 18, 38, 106, 110, 155, 161, 193, 198, 224, 270, 281, 314, 351, 406, 435, 510, 542, 600, 643, 648, 662, 691, 723, 765, 786, 804, 896, 900, 906, 925, 951, 995, 1013, 1120, 1169, 1228, 1239, 1250, 1274, 1320, 1332, 1351, 1404, 1431, 1444, 1456, 1465, 1507, 1589, 1642, 3046, 3078, 3138, 3150, 3165, 3187, 3202
Zero-point energy: 373.3 kJ/mol
Entropy at 298.15 K (vibrations below 60 cm^-1 counted as 60): 480.9 J/(mol K)
Rotational constants (GHz): 0.831, 0.306, 0.265

## C[P@](CF)[C@@H](C(=O)Oc1ccncn1)N1CCCSC1, C12H17FN3O2PS

Harmonic vibrations (cm^-1): 15, 24, 33, 48, 54, 71, 78, 82, 125, 139, 168, 182, 193, 204, 225, 248, 263, 289, 299, 320, 364, 385, 387, 411, 421, 440, 533, 552, 612, 645, 682, 690, 700, 743, 750, 776, 802, 822, 830, 842, 851, 858, 880, 903, 907, 941, 952, 962, 980, 987, 1008, 1019, 1046, 1066, 1072, 1093, 1140, 1143, 1171, 1178, 1190, 1206, 1234, 1249, 1258, 1275, 1277, 1310, 1326, 1330, 1334, 1345, 1351, 1376, 1389, 1415, 1420, 1461, 1466, 1471, 1477, 1488, 1490, 1504, 1508, 1613, 1628, 1816, 2963, 3015, 3032, 3035, 3037, 3041, 3042, 3073, 3094, 3098, 3114, 3126, 3140, 3142, 3190, 3201, 3238
Zero-point energy: 762.0 kJ/mol
Entropy at 298.15 K (vibrations below 60 cm^-1 counted as 60): 624.6 J/(mol K)
Rotational constants (GHz): 0.410, 0.170, 0.135

## C[P@](CF)[C@H]1CCS[C@H](SCS(C)(=O)=O)C1, C9H18FO2PS3

Harmonic vibrations (cm^-1): 25, 34, 40, 50, 82, 102, 107, 132, 164, 174, 191, 206, 222, 231, 251, 256, 275, 292, 309, 340, 358, 381, 403, 424, 449, 455, 511, 562, 662, 682, 686, 691, 711, 732, 751, 792, 806, 833, 851, 864, 903, 913, 942, 964, 970, 976, 983, 1020, 1034, 1057, 1122, 1130, 1159, 1170, 1180, 1213, 1216, 1232, 1264, 1285, 1295, 1323, 1335, 1344, 1348, 1350, 1369, 1379, 1387, 1419, 1460, 1467, 1468, 1470, 1474, 1478, 1481, 1495, 3021, 3029, 3034, 3051, 3054, 3057, 3059, 3062, 3070, 3073, 3086, 3110, 3115, 3123, 3133, 3136, 3169, 3178
Zero-point energy: 710.1 kJ/mol
Entropy at 298.15 K (vibrations below 60 cm^-1 counted as 60): 594.2 J/(mol K)
Rotational constants (GHz): 0.537, 0.216, 0.179